# Calculated bond dissociation enthalpies of C#Cc1cc(C2CC2)no1 (gas phase, 298.15 K, ±2 kJ/mol)

bond	radicals formed	bond dissociation enthalpy (kJ/mol)
C-H	C#Cc1cc([C]2CC2)no1 + hydrogen atom ([H])	427
C-H	C#Cc1cc(C2[CH]C2)no1 + hydrogen atom ([H])	456
C-C	C#Cc1c[c]no1 + [CH]1CC1	499
C-H	C#Cc1[c]c(C2CC2)no1 + hydrogen atom ([H])	507
C-H	[C]#Cc1cc(C2CC2)no1 + hydrogen atom ([H])	548
C-C	[C]#C + [c]1cc(C2CC2)no1	602